Effects of one substituent, calculated (isolated molecules, 298.15 K, ±0.02 eV)

Bond dissociation enthalpy:

substituent	molecule	product	bond dissociation enthalpy (eV)
hydroxymethyl	NC(=O)CNC(=O)OCCO	[NH]CC(N)=O + O=[C]OCCO	4.393
carbamoyl	NC(=O)CNC(=O)OCC(N)=O	[NH]CC(N)=O + NC(=O)CO[C]=O	4.452
fluoro	NC(=O)CNC(=O)OCF	[NH]CC(N)=O + O=[C]OCF	4.400
aminomethyl	NCCOC(=O)NCC(N)=O	NCCO[C]=O + [NH]CC(N)=O	4.331
acetamido	CC(=O)NCOC(=O)NCC(N)=O	CC(=O)NCO[C]=O + [NH]CC(N)=O	4.270
bromo	NC(=O)CNC(=O)OCBr	[NH]CC(N)=O + O=[C]OCBr	4.435
amino	NCOC(=O)NCC(N)=O	NCO[C]=O + [NH]CC(N)=O	4.310
carboxy	NC(=O)CNC(=O)OCC(=O)O	[NH]CC(N)=O + O=[C]OCC(=O)O	4.459
nitro	NC(=O)CNC(=O)OC[N+](=O)[O-]	[NH]CC(N)=O + O=[C]OC[N+](=O)[O-]	4.561
isopropyl	CC(C)COC(=O)NCC(N)=O	CC(C)CO[C]=O + [NH]CC(N)=O	4.357
acetyl	CC(=O)COC(=O)NCC(N)=O	CC(=O)CO[C]=O + [NH]CC(N)=O	4.509
cyclopropyl	NC(=O)CNC(=O)OCC1CC1	[NH]CC(N)=O + O=[C]OCC1CC1	4.359
tert-butyl	CC(C)(C)COC(=O)NCC(N)=O	CC(C)(C)CO[C]=O + [NH]CC(N)=O	4.348
H	COC(=O)NCC(N)=O	CO[C]=O + [NH]CC(N)=O	4.366
methoxy	COCOC(=O)NCC(N)=O	COCO[C]=O + [NH]CC(N)=O	4.342
formyl	NC(=O)CNC(=O)OCC=O	[NH]CC(N)=O + O=[C]OCC=O	4.496
ethynyl	C#CCOC(=O)NCC(N)=O	C#CCO[C]=O + [NH]CC(N)=O	4.387
trifluoromethyl	NC(=O)CNC(=O)OCC(F)(F)F	[NH]CC(N)=O + O=[C]OCC(F)(F)F	4.432
methylsulfonyl	CS(=O)(=O)COC(=O)NCC(N)=O	CS(=O)(=O)CO[C]=O + [NH]CC(N)=O	4.532
acetoxy	CC(=O)OCOC(=O)NCC(N)=O	CC(=O)OCO[C]=O + [NH]CC(N)=O	4.431
dimethylamino	CN(C)COC(=O)NCC(N)=O	CN(C)CO[C]=O + [NH]CC(N)=O	4.307
cyano	N#CCOC(=O)NCC(N)=O	N#CCO[C]=O + [NH]CC(N)=O	4.453
methylthio	CSCOC(=O)NCC(N)=O	CSCO[C]=O + [NH]CC(N)=O	4.369
benzyl	NC(=O)CNC(=O)OCCc1ccccc1	[NH]CC(N)=O + O=[C]OCCc1ccccc1	4.371
ethyl	CCCOC(=O)NCC(N)=O	CCCO[C]=O + [NH]CC(N)=O	4.349
chloro	NC(=O)CNC(=O)OCCl	[NH]CC(N)=O + O=[C]OCCl	4.423
phenyl	NC(=O)CNC(=O)OCc1ccccc1	[NH]CC(N)=O + O=[C]OCc1ccccc1	4.368
vinyl	C=CCOC(=O)NCC(N)=O	C=CCO[C]=O + [NH]CC(N)=O	4.352
methyl	CCOC(=O)NCC(N)=O	CCO[C]=O + [NH]CC(N)=O	4.352
hydroxy	NC(=O)CNC(=O)OCO	[NH]CC(N)=O + O=[C]OCO	4.423
methoxycarbonyl	COC(=O)COC(=O)NCC(N)=O	COC(=O)CO[C]=O + [NH]CC(N)=O	4.434
mercapto	NC(=O)CNC(=O)OCS	[NH]CC(N)=O + O=[C]OCS	4.402

Deprotonation enthalpy:

substituent	molecule	product	deprotonation enthalpy (eV)
tert-butyl	CC(=O)NC(N)C(=O)NCC(C)(C)C	CC(=O)NC([NH-])C(=O)NCC(C)(C)C	16.108
acetoxy	CC(=O)NC(N)C(=O)NCOC(C)=O	CC(=O)NC([NH-])C(=O)NCOC(C)=O	16.074
acetyl	CC(=O)CNC(=O)C(N)NC(C)=O	CC(=O)CNC(=O)C([NH-])NC(C)=O	15.955
fluoro	CC(=O)NC(N)C(=O)NCF	CC(=O)NC([NH-])C(=O)NCF	15.862
methyl	CCNC(=O)C(N)NC(C)=O	CCNC(=O)C([NH-])NC(C)=O	16.126
acetamido	CC(=O)NCNC(=O)C(N)NC(C)=O	CC(=O)NCNC(=O)C([NH-])NC(C)=O	15.745
dimethylamino	CC(=O)NC(N)C(=O)NCN(C)C	CC(=O)NC([NH-])C(=O)NCN(C)C	16.255
methoxy	COCNC(=O)C(N)NC(C)=O	COCNC(=O)C([NH-])NC(C)=O	16.071
mercapto	CC(=O)NC(N)C(=O)NCS	CC(=O)NC([NH-])C(=O)NCS	15.893
trifluoromethyl	CC(=O)NC(N)C(=O)NCC(F)(F)F	CC(=O)NC([NH-])C(=O)NCC(F)(F)F	15.833
carbamoyl	CC(=O)NC(N)C(=O)NCC(N)=O	CC(=O)NC([NH-])C(=O)NCC(N)=O	15.821
silyl	CC(=O)NC(N)C(=O)NC[SiH3]	CC(=O)NC([NH-])C(=O)NC[SiH3]	16.134
nitro	CC(=O)NC(N)C(=O)NC[N+](=O)[O-]	CC(=O)NC([NH-])C(=O)NC[N+](=O)[O-]	15.749
benzyl	CC(=O)NC(N)C(=O)NCCc1ccccc1	CC(=O)NC([NH-])C(=O)NCCc1ccccc1	16.163
hydroxymethyl	CC(=O)NC(N)C(=O)NCCO	CC(=O)NC([NH-])C(=O)NCCO	15.710
cyclopropyl	CC(=O)NC(N)C(=O)NCC1CC1	CC(=O)NC([NH-])C(=O)NCC1CC1	16.095
phenyl	CC(=O)NC(N)C(=O)NCc1ccccc1	CC(=O)NC([NH-])C(=O)NCc1ccccc1	16.156
methylsulfonyl	CC(=O)NC(N)C(=O)NCS(C)(=O)=O	CC(=O)NC([NH-])C(=O)NCS(C)(=O)=O	15.627
ethyl	CCCNC(=O)C(N)NC(C)=O	CCCNC(=O)C([NH-])NC(C)=O	16.107
hydroxy	CC(=O)NC(N)C(=O)NCO	CC(=O)NC([NH-])C(=O)NCO	16.014
amino	CC(=O)NC(N)C(=O)NCN	CC(=O)NC([NH-])C(=O)NCN	15.987
formyl	CC(=O)NC(N)C(=O)NCC=O	CC(=O)NC([NH-])C(=O)NCC=O	15.968
aminomethyl	CC(=O)NC(N)C(=O)NCCN	CC(=O)NC([NH-])C(=O)NCCN	16.135
2-furyl	CC(=O)NC(N)C(=O)NCc1ccco1	CC(=O)NC([NH-])C(=O)NCc1ccco1	16.069
vinyl	C=CCNC(=O)C(N)NC(C)=O	C=CCNC(=O)C([NH-])NC(C)=O	16.188
isopropyl	CC(=O)NC(N)C(=O)NCC(C)C	CC(=O)NC([NH-])C(=O)NCC(C)C	16.050
chloro	CC(=O)NC(N)C(=O)NCCl	CC(=O)NC([NH-])C(=O)NCCl	15.808
methoxycarbonyl	COC(=O)CNC(=O)C(N)NC(C)=O	COC(=O)CNC(=O)C([NH-])NC(C)=O	16.191
bromo	CC(=O)NC(N)C(=O)NCBr	CC(=O)NC([NH-])C(=O)NCBr	15.961
methylthio	CSCNC(=O)C(N)NC(C)=O	CSCNC(=O)C([NH-])NC(C)=O	15.879
H	CNC(=O)C(N)NC(C)=O	CNC(=O)C([NH-])NC(C)=O	16.159

substituent	molecule	product	deprotonation enthalpy (eV)
dimethylamino	CN(C)C1CNC(=O)C1	CN(C)C1C[N-]C(=O)C1	15.635
amino	NC1CNC(=O)C1	NC1C[N-]C(=O)C1	15.593
ethyl	CCC1CNC(=O)C1	CCC1C[N-]C(=O)C1	15.712
ethynyl	C#CC1CNC(=O)C1	C#CC1C[N-]C(=O)C1	15.458
acetyl	CC(=O)C1CNC(=O)C1	CC(=O)C1C[N-]C(=O)C1	15.298
cyano	N#CC1CNC(=O)C1	N#CC1C[N-]C(=O)C1	15.091
acetoxy	CC(=O)OC1CNC(=O)C1	CC(=O)OC1C[N-]C(=O)C1	15.467
fluoro	O=C1CC(F)CN1	O=C1CC(F)C[N-]1	15.457
hydroxy	O=C1CC(O)CN1	O=C1CC(O)C[N-]1	15.466
methylthio	CSC1CNC(=O)C1	CSC1C[N-]C(=O)C1	15.424
carboxy	O=C1CC(C(=O)O)CN1	O=C1CC(C(=O)O)C[N-]1	15.034
formyl	O=CC1CNC(=O)C1	O=CC1C[N-]C(=O)C1	15.278
methylsulfonyl	CS(=O)(=O)C1CNC(=O)C1	CS(=O)(=O)C1C[N-]C(=O)C1	14.980
methoxycarbonyl	COC(=O)C1CNC(=O)C1	COC(=O)C1C[N-]C(=O)C1	15.450
hydroxymethyl	O=C1CC(CO)CN1	O=C1CC(CO)C[N-]1	15.428
bromo	O=C1CC(Br)CN1	O=C1CC(Br)C[N-]1	15.248
mercapto	O=C1CC(S)CN1	O=C1CC(S)C[N-]1	15.414
phenyl	O=C1CC(c2ccccc2)CN1	O=C1CC(c2ccccc2)C[N-]1	15.514
isopropyl	CC(C)C1CNC(=O)C1	CC(C)C1C[N-]C(=O)C1	15.694
aminomethyl	NCC1CNC(=O)C1	NCC1C[N-]C(=O)C1	15.637
methoxy	COC1CNC(=O)C1	COC1C[N-]C(=O)C1	15.575
carbamoyl	NC(=O)C1CNC(=O)C1	NC(=O)C1C[N-]C(=O)C1	15.170
H	O=C1CCCN1	O=C1CCC[N-]1	15.731
acetamido	CC(=O)NC1CNC(=O)C1	CC(=O)NC1C[N-]C(=O)C1	15.355
vinyl	C=CC1CNC(=O)C1	C=CC1C[N-]C(=O)C1	15.591
methyl	CC1CNC(=O)C1	CC1C[N-]C(=O)C1	15.717
trifluoromethyl	O=C1CC(C(F)(F)F)CN1	O=C1CC(C(F)(F)F)C[N-]1	15.281
nitro	O=C1CC([N+](=O)[O-])CN1	O=C1CC([N+](=O)[O-])C[N-]1	15.024
tert-butyl	CC(C)(C)C1CNC(=O)C1	CC(C)(C)C1C[N-]C(=O)C1	15.671
chloro	O=C1CC(Cl)CN1	O=C1CC(Cl)C[N-]1	15.299
benzyl	O=C1CC(Cc2ccccc2)CN1	O=C1CC(Cc2ccccc2)C[N-]1	15.606
cyclopropyl	O=C1CC(C2CC2)CN1	O=C1CC(C2CC2)C[N-]1	15.686